A distorted molecule, computed positions (Å), displacements from the relaxed shape (Å), forces (eV/Å, ±0.009) and work on the way back, half of force times distance (eV). Atoms in the order of the SMILES, hydrogens last

CO[C@H]1C[C@@H]1Br

atom  x (Å)  y (Å)  z (Å)  dx (Å)  dy (Å)  dz (Å)  Fx (eV/Å)  Fy (eV/Å)  Fz (eV/Å)  work (eV)
C1    1.17   1.14   -1.14  0.00    0.00    0.00    0.04       0.03       -0.13      0.00
O2    -0.04  0.41   -1.16  0.00    0.00    0.00    0.75       0.52       -0.08      0.00
C3    -0.54  0.21   0.12   0.00    0.00    0.00    1.51       1.57       -1.25      0.00
C4    -1.24  -1.01  0.19   0.16    -0.02   -0.13   -7.47      0.70       6.31       1.01
C5    -0.02  -0.96  0.90   0.00    0.00    0.00    2.79       -0.50      0.24       0.00
Br6   0.21   -0.81  2.79   0.00    0.00    0.00    -0.27      -0.17      -0.09      0.00
H7    1.93   0.61   -0.56  0.00    0.00    0.00    -0.01      0.00       -0.01      0.00
H8    1.49   1.24   -2.17  0.00    0.00    0.00    0.03       0.03       0.00       0.00
H9    1.02   2.13   -0.70  0.00    0.00    0.00    -0.01      0.02       0.00       0.00
H10   -0.77  1.11   0.68   0.00    0.00    0.00    -0.33      -0.14      -0.03      0.00
H11   -1.55  -1.63  -0.53  0.00    0.00    0.00    -0.23      -1.96      -2.76      0.00
H12   -2.24  -0.90  1.00   0.00    0.00    0.00    2.69       -0.38      -2.36      0.00
H13   0.74   -1.57  0.44   0.00    0.00    0.00    0.51       0.29       0.17       0.00

Sum of the work: 1.01 eV. Energy above the relaxed shape: 1.20 eV